Calculated enthalpies of homolysis of O=S(=O)(c1ccncn1)C12CCCCNC1c1ccccc1O2 (isolated molecules, 298.15 K, ±3 kJ/mol):

bond	radicals formed	enthalpy of homolysis (kJ/mol)
C-H	O=S(=O)(c1[c]cncn1)C12CCCCNC1c1ccccc1O2 + [H]	489
C-H	O=S(=O)(c1ccncn1)C12CCCCNC1c1ccc[c]c1O2 + [H]	482
C-H	O=S(=O)(c1ccncn1)C12CCCCNC1c1[c]cccc1O2 + [H]	476
C-H	O=S(=O)(c1ccncn1)C12CCCCNC1c1c[c]ccc1O2 + [H]	475
C-H	O=S(=O)(c1ccncn1)C12CCCCNC1c1cc[c]cc1O2 + [H]	473
C-H	O=S(=O)(c1ccn[c]n1)C12CCCCNC1c1ccccc1O2 + [H]	459
C-H	O=S(=O)(c1c[c]ncn1)C12CCCCNC1c1ccccc1O2 + [H]	448
C-H	O=S(=O)(c1ccncn1)C12CC[CH]CNC1c1ccccc1O2 + [H]	414
C-H	O=S(=O)(c1ccncn1)C12[CH]CCCNC1c1ccccc1O2 + [H]	411
C-H	O=S(=O)(c1ccncn1)C12C[CH]CCNC1c1ccccc1O2 + [H]	409
N-H	O=S(=O)(c1ccncn1)C12CCCC[N]C1c1ccccc1O2 + [H]	403
C-H	O=S(=O)(c1ccncn1)C12CCC[CH]NC1c1ccccc1O2 + [H]	401
C-H	O=S(=O)(c1ccncn1)C12CCCCN[C]1c1ccccc1O2 + [H]	328
C-S	O=[S](=O)C12CCCCNC1c1ccccc1O2 + [c]1ccncn1	301
C-S	O=[S](=O)c1ccncn1 + c1ccc2c(c1)O[C]1CCCCNC12	281